**Calculated conformers (isolated molecules, atoms numbered as in the SMILES, hydrogens last, machine-learned potential, ±0.1 kcal/mol)**

Cc1cc(N(C)[C@@H]2CN[C@H]3CCCN[C@H]32)ncn1:

{"conformer": "1", "shape": "C3-C4-N5-C6 -6°; C4-N5-C7-C8 -161°; N9 on C10 axial; C7 on C15 equatorial", "delta_e_kcal_per_mol": 0.00}
{"conformer": "2", "shape": "C3-C4-N5-C6 19°; C4-N5-C7-C8 -180°; N9 on C10 axial; C7 on C15 equatorial", "delta_e_kcal_per_mol": 2.50}
{"conformer": "3", "shape": "C3-C4-N5-C6 176°; C4-N5-C7-C8 -162°; N9 on C10 axial; C7 on C15 equatorial", "delta_e_kcal_per_mol": 2.79}
{"conformer": "4", "shape": "C3-C4-N5-C6 0°; C4-N5-C7-C8 66°", "delta_e_kcal_per_mol": 5.09}
{"conformer": "5", "shape": "C3-C4-N5-C6 7°; C4-N5-C7-C8 60°", "delta_e_kcal_per_mol": 6.68}

CC(C)(C)CC(=O)c1cccc(F)c1:

{"conformer": "1", "shape": "C1-C2-C5-C6 -62°; C2-C5-C6-O7 0°; C5-C6-C8-C9 1°", "delta_e_kcal_per_mol": 0.00}
{"conformer": "2", "shape": "C1-C2-C5-C6 61°; C2-C5-C6-O7 -1°; C5-C6-C8-C9 178°", "delta_e_kcal_per_mol": 0.14}
{"conformer": "3", "shape": "C1-C2-C5-C6 -63°; C2-C5-C6-O7 81°; C5-C6-C8-C9 -6°", "delta_e_kcal_per_mol": 0.22}
{"conformer": "4", "shape": "C1-C2-C5-C6 -63°; C2-C5-C6-O7 84°; C5-C6-C8-C9 167°", "delta_e_kcal_per_mol": 0.36}

CCSc1cccc(/C=N/[C@@H]2CCCO2)c1:

{"conformer": "1", "shape": "C1-C2-S3-C4 69°; C2-S3-C4-C5 -165°; C7-C8-C9-N10 179°; C9-N10-C11-C12 118°", "delta_e_kcal_per_mol": 0.00}
{"conformer": "2", "shape": "C1-C2-S3-C4 -71°; C2-S3-C4-C5 167°; C7-C8-C9-N10 180°; C9-N10-C11-C12 120°", "delta_e_kcal_per_mol": 0.78}
{"conformer": "3", "shape": "C1-C2-S3-C4 -70°; C2-S3-C4-C5 167°; C7-C8-C9-N10 -179°; C9-N10-C11-C12 121°", "delta_e_kcal_per_mol": 0.79}
{"conformer": "4", "shape": "C1-C2-S3-C4 -65°; C2-S3-C4-C5 -73°; C7-C8-C9-N10 -1°; C9-N10-C11-C12 120°", "delta_e_kcal_per_mol": 1.37}
{"conformer": "5", "shape": "C1-C2-S3-C4 -179°; C2-S3-C4-C5 -119°; C7-C8-C9-N10 0°; C9-N10-C11-C12 121°", "delta_e_kcal_per_mol": 2.13}

O=C(O)N[C@@H]1CO1:

{"conformer": "1", "shape": "O1-C2-O3-H8 0°; O1-C2-N4-C5 12°; C2-N4-C5-C6 178°", "delta_e_kcal_per_mol": 0.00}
{"conformer": "2", "shape": "O1-C2-O3-H8 0°; O1-C2-N4-C5 -168°; C2-N4-C5-C6 167°", "delta_e_kcal_per_mol": 0.95}
{"conformer": "3", "shape": "O1-C2-O3-H8 167°; O1-C2-N4-C5 151°; C2-N4-C5-C6 133°; hydrogen bond O3-H···O7 1.94 Å", "delta_e_kcal_per_mol": 5.99}
{"conformer": "4", "shape": "O1-C2-O3-H8 171°; O1-C2-N4-C5 11°; C2-N4-C5-C6 176°", "delta_e_kcal_per_mol": 7.28}

CO[C@@H]1CN[C@@](COC(F)(F)F)(NC(=O)c2[nH]cnc2SC)C1:

{"conformer": "1", "shape": "C1-O2-C3-C4 -77°; N5-C6-C7-O8 56°; C6-C7-O8-C9 -140°; C7-O8-C9-F10 -57°; N5-C6-N13-C14 174°", "delta_e_kcal_per_mol": 0.00}
{"conformer": "2", "shape": "C1-O2-C3-C4 -75°; N5-C6-C7-O8 51°; C6-C7-O8-C9 132°; C7-O8-C9-F10 -61°; N5-C6-N13-C14 173°", "delta_e_kcal_per_mol": 0.01}
{"conformer": "3", "shape": "C1-O2-C3-C4 -172°; N5-C6-C7-O8 69°; C6-C7-O8-C9 169°; C7-O8-C9-F10 57°; N5-C6-N13-C14 64°", "delta_e_kcal_per_mol": 1.01}
{"conformer": "4", "shape": "C1-O2-C3-C4 -76°; N5-C6-C7-O8 -64°; C6-C7-O8-C9 88°; C7-O8-C9-F10 135°; N5-C6-N13-C14 -49°; hydrogen bond N5-H···O15 2.25 Å", "delta_e_kcal_per_mol": 2.57}
{"conformer": "5", "shape": "C1-O2-C3-C4 -72°; N5-C6-C7-O8 -61°; C6-C7-O8-C9 172°; C7-O8-C9-F10 58°; N5-C6-N13-C14 63°", "delta_e_kcal_per_mol": 3.14}

CO[C@@H]1CN[C@](COC(F)(F)F)(NC(=O)c2[nH]cnc2SC)C1:

{"conformer": "1", "shape": "C1-O2-C3-C4 -167°; N5-C6-C7-O8 63°; C6-C7-O8-C9 -164°; C7-O8-C9-F10 62°; N5-C6-N13-C14 49°; hydrogen bond N5-H···O15 2.27 Å", "delta_e_kcal_per_mol": 0.00}
{"conformer": "2", "shape": "C1-O2-C3-C4 -74°; N5-C6-C7-O8 163°; C6-C7-O8-C9 83°; C7-O8-C9-F10 29°; N5-C6-N13-C14 55°; hydrogen bond N5-H···O15 2.24 Å", "delta_e_kcal_per_mol": 0.56}
{"conformer": "3", "shape": "C1-O2-C3-C4 -74°; N5-C6-C7-O8 58°; C6-C7-O8-C9 -174°; C7-O8-C9-F10 -179°; N5-C6-N13-C14 54°", "delta_e_kcal_per_mol": 2.75}
{"conformer": "4", "shape": "C1-O2-C3-C4 -175°; N5-C6-C7-O8 -66°; C6-C7-O8-C9 -171°; C7-O8-C9-F10 -59°; N5-C6-N13-C14 -58°", "delta_e_kcal_per_mol": 4.53}
{"conformer": "5", "shape": "C1-O2-C3-C4 -77°; N5-C6-C7-O8 171°; C6-C7-O8-C9 169°; C7-O8-C9-F10 177°; N5-C6-N13-C14 33°; hydrogen bond N5-H···O15 2.17 Å; hydrogen bond N17-H···O2 2.22 Å", "delta_e_kcal_per_mol": 5.67}